Bond dissociation enthalpy by substituent, computed (gas phase, 298.15 K, from a machine-learned potential, ±0.5 kcal/mol)

{"substituent": "dimethylamino", "molecule": "COC(=O)CC#CCN(C)C", "product": "COC(=O)[CH]C#CCN(C)C + [H]", "bond_dissociation_enthalpy_kcal_per_mol": 83.7}
{"substituent": "tert-butyl", "molecule": "COC(=O)CC#CCC(C)(C)C", "product": "COC(=O)[CH]C#CCC(C)(C)C + [H]", "bond_dissociation_enthalpy_kcal_per_mol": 84.1}
{"substituent": "isopropyl", "molecule": "COC(=O)CC#CCC(C)C", "product": "COC(=O)[CH]C#CCC(C)C + [H]", "bond_dissociation_enthalpy_kcal_per_mol": 84.1}
{"substituent": "benzyl", "molecule": "COC(=O)CC#CCCc1ccccc1", "product": "COC(=O)[CH]C#CCCc1ccccc1 + [H]", "bond_dissociation_enthalpy_kcal_per_mol": 84.2}
{"substituent": "methyl", "molecule": "CCC#CCC(=O)OC", "product": "CCC#C[CH]C(=O)OC + [H]", "bond_dissociation_enthalpy_kcal_per_mol": 84.3}
{"substituent": "ethyl", "molecule": "CCCC#CCC(=O)OC", "product": "CCCC#C[CH]C(=O)OC + [H]", "bond_dissociation_enthalpy_kcal_per_mol": 84.3}
{"substituent": "cyclopropyl", "molecule": "COC(=O)CC#CCC1CC1", "product": "COC(=O)[CH]C#CCC1CC1 + [H]", "bond_dissociation_enthalpy_kcal_per_mol": 84.4}
{"substituent": "phenyl", "molecule": "COC(=O)CC#CCc1ccccc1", "product": "COC(=O)[CH]C#CCc1ccccc1 + [H]", "bond_dissociation_enthalpy_kcal_per_mol": 84.4}
{"substituent": "H", "molecule": "CC#CCC(=O)OC", "product": "CC#C[CH]C(=O)OC + [H]", "bond_dissociation_enthalpy_kcal_per_mol": 84.4}
{"substituent": "aminomethyl", "molecule": "COC(=O)CC#CCCN", "product": "COC(=O)[CH]C#CCCN + [H]", "bond_dissociation_enthalpy_kcal_per_mol": 84.4}
{"substituent": "amino", "molecule": "COC(=O)CC#CCN", "product": "COC(=O)[CH]C#CCN + [H]", "bond_dissociation_enthalpy_kcal_per_mol": 84.5}
{"substituent": "vinyl", "molecule": "C=CCC#CCC(=O)OC", "product": "C=CCC#C[CH]C(=O)OC + [H]", "bond_dissociation_enthalpy_kcal_per_mol": 84.6}
{"substituent": "methylthio", "molecule": "COC(=O)CC#CCSC", "product": "COC(=O)[CH]C#CCSC + [H]", "bond_dissociation_enthalpy_kcal_per_mol": 84.6}
{"substituent": "mercapto", "molecule": "COC(=O)CC#CCS", "product": "COC(=O)[CH]C#CCS + [H]", "bond_dissociation_enthalpy_kcal_per_mol": 84.7}
{"substituent": "hydroxymethyl", "molecule": "COC(=O)CC#CCCO", "product": "COC(=O)[CH]C#CCCO + [H]", "bond_dissociation_enthalpy_kcal_per_mol": 84.8}
{"substituent": "methoxy", "molecule": "COCC#CCC(=O)OC", "product": "COCC#C[CH]C(=O)OC + [H]", "bond_dissociation_enthalpy_kcal_per_mol": 84.9}
{"substituent": "methoxycarbonyl", "molecule": "COC(=O)CC#CCC(=O)OC", "product": "COC(=O)[CH]C#CCC(=O)OC + [H]", "bond_dissociation_enthalpy_kcal_per_mol": 85.0}
{"substituent": "ethynyl", "molecule": "C#CCC#CCC(=O)OC", "product": "C#CCC#C[CH]C(=O)OC + [H]", "bond_dissociation_enthalpy_kcal_per_mol": 85.0}
{"substituent": "acetyl", "molecule": "COC(=O)CC#CCC(C)=O", "product": "COC(=O)[CH]C#CCC(C)=O + [H]", "bond_dissociation_enthalpy_kcal_per_mol": 85.0}
{"substituent": "hydroxy", "molecule": "COC(=O)CC#CCO", "product": "COC(=O)[CH]C#CCO + [H]", "bond_dissociation_enthalpy_kcal_per_mol": 85.1}
{"substituent": "carbamoyl", "molecule": "COC(=O)CC#CCC(N)=O", "product": "COC(=O)[CH]C#CCC(N)=O + [H]", "bond_dissociation_enthalpy_kcal_per_mol": 85.1}
{"substituent": "bromo", "molecule": "COC(=O)CC#CCBr", "product": "COC(=O)[CH]C#CCBr + [H]", "bond_dissociation_enthalpy_kcal_per_mol": 85.1}
{"substituent": "acetamido", "molecule": "COC(=O)CC#CCNC(C)=O", "product": "COC(=O)[CH]C#CCNC(C)=O + [H]", "bond_dissociation_enthalpy_kcal_per_mol": 85.2}
{"substituent": "formyl", "molecule": "COC(=O)CC#CCC=O", "product": "COC(=O)[CH]C#CCC=O + [H]", "bond_dissociation_enthalpy_kcal_per_mol": 85.2}
{"substituent": "acetoxy", "molecule": "COC(=O)CC#CCOC(C)=O", "product": "COC(=O)[CH]C#CCOC(C)=O + [H]", "bond_dissociation_enthalpy_kcal_per_mol": 85.2}
{"substituent": "chloro", "molecule": "COC(=O)CC#CCCl", "product": "COC(=O)[CH]C#CCCl + [H]", "bond_dissociation_enthalpy_kcal_per_mol": 85.4}
{"substituent": "fluoro", "molecule": "COC(=O)CC#CCF", "product": "COC(=O)[CH]C#CCF + [H]", "bond_dissociation_enthalpy_kcal_per_mol": 85.4}
{"substituent": "methylsulfonyl", "molecule": "COC(=O)CC#CCS(C)(=O)=O", "product": "COC(=O)[CH]C#CCS(C)(=O)=O + [H]", "bond_dissociation_enthalpy_kcal_per_mol": 85.8}
{"substituent": "trifluoromethyl", "molecule": "COC(=O)CC#CCC(F)(F)F", "product": "COC(=O)[CH]C#CCC(F)(F)F + [H]", "bond_dissociation_enthalpy_kcal_per_mol": 85.8}
{"substituent": "carboxy", "molecule": "COC(=O)CC#CCC(=O)O", "product": "COC(=O)[CH]C#CCC(=O)O + [H]", "bond_dissociation_enthalpy_kcal_per_mol": 86.0}
{"substituent": "cyano", "molecule": "COC(=O)CC#CCC#N", "product": "COC(=O)[CH]C#CCC#N + [H]", "bond_dissociation_enthalpy_kcal_per_mol": 86.0}
{"substituent": "nitro", "molecule": "COC(=O)CC#CC[N+](=O)[O-]", "product": "COC(=O)[CH]C#CC[N+](=O)[O-] + [H]", "bond_dissociation_enthalpy_kcal_per_mol": 86.1}

{"substituent": "dimethylamino", "molecule": "CN(C)c1cccnc1F", "product": "CN(C)c1[c]ccnc1F + [H]", "bond_dissociation_enthalpy_kcal_per_mol": 110.3}
{"substituent": "tert-butyl", "molecule": "CC(C)(C)c1cccnc1F", "product": "CC(C)(C)c1[c]ccnc1F + [H]", "bond_dissociation_enthalpy_kcal_per_mol": 111.4}
{"substituent": "cyclopropyl", "molecule": "Fc1ncccc1C1CC1", "product": "Fc1ncc[c]c1C1CC1 + [H]", "bond_dissociation_enthalpy_kcal_per_mol": 111.9}
{"substituent": "isopropyl", "molecule": "CC(C)c1cccnc1F", "product": "CC(C)c1[c]ccnc1F + [H]", "bond_dissociation_enthalpy_kcal_per_mol": 112.3}
{"substituent": "vinyl", "molecule": "C=Cc1cccnc1F", "product": "C=Cc1[c]ccnc1F + [H]", "bond_dissociation_enthalpy_kcal_per_mol": 112.5}
{"substituent": "benzyl", "molecule": "Fc1ncccc1Cc1ccccc1", "product": "Fc1ncc[c]c1Cc1ccccc1 + [H]", "bond_dissociation_enthalpy_kcal_per_mol": 112.7}
{"substituent": "ethyl", "molecule": "CCc1cccnc1F", "product": "CCc1[c]ccnc1F + [H]", "bond_dissociation_enthalpy_kcal_per_mol": 112.7}
{"substituent": "aminomethyl", "molecule": "NCc1cccnc1F", "product": "NCc1[c]ccnc1F + [H]", "bond_dissociation_enthalpy_kcal_per_mol": 112.7}
{"substituent": "methyl", "molecule": "Cc1cccnc1F", "product": "Cc1[c]ccnc1F + [H]", "bond_dissociation_enthalpy_kcal_per_mol": 112.8}
{"substituent": "H", "molecule": "Fc1ccccn1", "product": "Fc1c[c]ccn1 + [H]", "bond_dissociation_enthalpy_kcal_per_mol": 112.9}
{"substituent": "phenyl", "molecule": "Fc1ncccc1-c1ccccc1", "product": "Fc1ncc[c]c1-c1ccccc1 + [H]", "bond_dissociation_enthalpy_kcal_per_mol": 112.9}
{"substituent": "methoxy", "molecule": "COc1cccnc1F", "product": "COc1[c]ccnc1F + [H]", "bond_dissociation_enthalpy_kcal_per_mol": 113.0}
{"substituent": "mercapto", "molecule": "Fc1ncccc1S", "product": "Fc1ncc[c]c1S + [H]", "bond_dissociation_enthalpy_kcal_per_mol": 113.5}
{"substituent": "amino", "molecule": "Nc1cccnc1F", "product": "Nc1[c]ccnc1F + [H]", "bond_dissociation_enthalpy_kcal_per_mol": 113.5}
{"substituent": "methylthio", "molecule": "CSc1cccnc1F", "product": "CSc1[c]ccnc1F + [H]", "bond_dissociation_enthalpy_kcal_per_mol": 113.6}
{"substituent": "acetamido", "molecule": "CC(=O)Nc1cccnc1F", "product": "CC(=O)Nc1[c]ccnc1F + [H]", "bond_dissociation_enthalpy_kcal_per_mol": 113.8}
{"substituent": "bromo", "molecule": "Fc1ncccc1Br", "product": "Fc1ncc[c]c1Br + [H]", "bond_dissociation_enthalpy_kcal_per_mol": 114.1}
{"substituent": "hydroxymethyl", "molecule": "OCc1cccnc1F", "product": "OCc1[c]ccnc1F + [H]", "bond_dissociation_enthalpy_kcal_per_mol": 114.1}
{"substituent": "ethynyl", "molecule": "C#Cc1cccnc1F", "product": "C#Cc1[c]ccnc1F + [H]", "bond_dissociation_enthalpy_kcal_per_mol": 114.3}
{"substituent": "trifluoromethyl", "molecule": "Fc1ncccc1C(F)(F)F", "product": "Fc1ncc[c]c1C(F)(F)F + [H]", "bond_dissociation_enthalpy_kcal_per_mol": 114.6}
{"substituent": "chloro", "molecule": "Fc1ncccc1Cl", "product": "Fc1ncc[c]c1Cl + [H]", "bond_dissociation_enthalpy_kcal_per_mol": 114.6}
{"substituent": "methoxycarbonyl", "molecule": "COC(=O)c1cccnc1F", "product": "COC(=O)c1[c]ccnc1F + [H]", "bond_dissociation_enthalpy_kcal_per_mol": 114.7}
{"substituent": "carboxy", "molecule": "O=C(O)c1cccnc1F", "product": "O=C(O)c1[c]ccnc1F + [H]", "bond_dissociation_enthalpy_kcal_per_mol": 114.7}
{"substituent": "cyano", "molecule": "N#Cc1cccnc1F", "product": "N#Cc1[c]ccnc1F + [H]", "bond_dissociation_enthalpy_kcal_per_mol": 114.8}
{"substituent": "acetoxy", "molecule": "CC(=O)Oc1cccnc1F", "product": "CC(=O)Oc1[c]ccnc1F + [H]", "bond_dissociation_enthalpy_kcal_per_mol": 114.9}
{"substituent": "hydroxy", "molecule": "Oc1cccnc1F", "product": "Oc1[c]ccnc1F + [H]", "bond_dissociation_enthalpy_kcal_per_mol": 115.1}
{"substituent": "acetyl", "molecule": "CC(=O)c1cccnc1F", "product": "CC(=O)c1[c]ccnc1F + [H]", "bond_dissociation_enthalpy_kcal_per_mol": 115.2}
{"substituent": "formyl", "molecule": "O=Cc1cccnc1F", "product": "O=Cc1[c]ccnc1F + [H]", "bond_dissociation_enthalpy_kcal_per_mol": 115.3}
{"substituent": "fluoro", "molecule": "Fc1cccnc1F", "product": "Fc1[c]ccnc1F + [H]", "bond_dissociation_enthalpy_kcal_per_mol": 115.4}
{"substituent": "methylsulfonyl", "molecule": "CS(=O)(=O)c1cccnc1F", "product": "CS(=O)(=O)c1[c]ccnc1F + [H]", "bond_dissociation_enthalpy_kcal_per_mol": 115.6}
{"substituent": "carbamoyl", "molecule": "NC(=O)c1cccnc1F", "product": "NC(=O)c1[c]ccnc1F + [H]", "bond_dissociation_enthalpy_kcal_per_mol": 115.7}
{"substituent": "nitro", "molecule": "O=[N+]([O-])c1cccnc1F", "product": "O=[N+]([O-])c1[c]ccnc1F + [H]", "bond_dissociation_enthalpy_kcal_per_mol": 115.8}

{"substituent": "formyl", "molecule": "O=CC(O)CO", "product": "O=C[CH]O + [CH2]O", "bond_dissociation_enthalpy_kcal_per_mol": 69.3}
{"substituent": "acetyl", "molecule": "CC(=O)C(O)CO", "product": "CC(=O)[CH]O + [CH2]O", "bond_dissociation_enthalpy_kcal_per_mol": 71.1}
{"substituent": "phenyl", "molecule": "OCC(O)c1ccccc1", "product": "[CH2]O + O[CH]c1ccccc1", "bond_dissociation_enthalpy_kcal_per_mol": 74.2}
{"substituent": "dimethylphosphino", "molecule": "CP(C)C(O)CO", "product": "CP(C)[CH]O + [CH2]O", "bond_dissociation_enthalpy_kcal_per_mol": 80.9}
{"substituent": "mercapto", "molecule": "OCC(O)S", "product": "[CH2]O + O[CH]S", "bond_dissociation_enthalpy_kcal_per_mol": 83.2}
{"substituent": "chloromethyl", "molecule": "OCC(O)CCl", "product": "[CH2]O + O[CH]CCl", "bond_dissociation_enthalpy_kcal_per_mol": 84.3}
{"substituent": "hydroxymethyl", "molecule": "OCC(O)CO", "product": "[CH2]O + O[CH]CO", "bond_dissociation_enthalpy_kcal_per_mol": 85.0}
{"substituent": "H", "molecule": "OCCO", "product": "[CH2]O + [CH2]O", "bond_dissociation_enthalpy_kcal_per_mol": 85.0}
{"substituent": "fluoromethyl", "molecule": "OCC(O)CF", "product": "[CH2]O + O[CH]CF", "bond_dissociation_enthalpy_kcal_per_mol": 85.1}
{"substituent": "allyl", "molecule": "C=CCC(O)CO", "product": "C=CC[CH]O + [CH2]O", "bond_dissociation_enthalpy_kcal_per_mol": 85.2}
{"substituent": "benzyl", "molecule": "OCC(O)Cc1ccccc1", "product": "[CH2]O + O[CH]Cc1ccccc1", "bond_dissociation_enthalpy_kcal_per_mol": 85.8}
{"substituent": "hydroxy", "molecule": "OCC(O)O", "product": "[CH2]O + O[CH]O", "bond_dissociation_enthalpy_kcal_per_mol": 90.5}